**Conformers, calculated (isolated molecules, atoms numbered as in the SMILES, hydrogens last, from a machine-learned potential, ±0.1 kcal/mol)**

**N#Cc1nc(C(=O)O)nnc1N[C@]12CCCC[C@]13CCC[C@@H]3C2**

conformer: shape, relative energy (kcal/mol)
1: N4-C5-C6-O7 1°; C5-C6-O8-H24 -180°; N10-C11-N12-C13 3°; C11-N12-C13-C14 -75°, 0.00
2: N4-C5-C6-O7 -180°; C5-C6-O8-H24 0°; N10-C11-N12-C13 0°; C11-N12-C13-C14 -74°; hydrogen bond O8-H···N4 2.03 Å, 0.32
3: N4-C5-C6-O7 179°; C5-C6-O8-H24 180°; N10-C11-N12-C13 0°; C11-N12-C13-C14 -73°, 0.34
4: N4-C5-C6-O7 1°; C5-C6-O8-H24 -180°; N10-C11-N12-C13 2°; C11-N12-C13-C14 -75°, 0.56
5: N4-C5-C6-O7 -6°; C5-C6-O8-H24 180°; N10-C11-N12-C13 1°; C11-N12-C13-C14 72°, 0.64

**N#Cc1nc(C(=O)O)nnc1N[C@]12CCCC[C@@]13CCC[C@H]3C2**

1: N4-C5-C6-O7 -179°; C5-C6-O8-H24 0°; N10-C11-N12-C13 -1°; C11-N12-C13-C14 -72°; N12 on C13 axial; C23 on C13 equatorial; C19 on C18 axial; C22 on C18 equatorial; hydrogen bond O8-H···N4 2.03 Å, 0.00
2: N4-C5-C6-O7 -1°; C5-C6-O8-H24 -180°; N10-C11-N12-C13 -2°; C11-N12-C13-C14 -72°; N12 on C13 axial; C23 on C13 equatorial; C19 on C18 axial; C22 on C18 equatorial, 0.22
3: N4-C5-C6-O7 6°; C5-C6-O8-H24 -180°; N10-C11-N12-C13 -1°; C11-N12-C13-C14 -73°; N12 on C13 axial; C23 on C13 equatorial; C19 on C18 axial; C22 on C18 equatorial, 0.23
4: N4-C5-C6-O7 179°; C5-C6-O8-H24 -180°; N10-C11-N12-C13 -2°; C11-N12-C13-C14 -72°; N12 on C13 axial; C23 on C13 equatorial; C19 on C18 axial; C22 on C18 equatorial, 0.57

**CC(C)(C)/C=C(/C(=O)O)C1CC1**

1: C1-C2-C5-C6 -147°; C5-C6-C7-O8 -160°; C6-C7-O9-H23 -177°; C5-C6-C10-C11 -65°, 0.00
2: C1-C2-C5-C6 -145°; C5-C6-C7-O8 22°; C6-C7-O9-H23 178°; C5-C6-C10-C11 -63°, 0.18
3: C1-C2-C5-C6 -123°; C5-C6-C7-O8 -168°; C6-C7-O9-H23 -178°; C5-C6-C10-C11 -150°, 0.27
4: C1-C2-C5-C6 -87°; C5-C6-C7-O8 -152°; C6-C7-O9-H23 -177°; C5-C6-C10-C11 -86°, 1.07

**CC(C)(C)/C=C(\C(=O)O)C1CC1**

1: C1-C2-C5-C6 -81°; C5-C6-C7-O8 49°; C6-C7-O9-H23 -177°; C5-C6-C10-C11 -105°, 0.00
2: C1-C2-C5-C6 -161°; C5-C6-C7-O8 -35°; C6-C7-O9-H23 178°; C5-C6-C10-C11 -91°, 0.54
3: C1-C2-C5-C6 -163°; C5-C6-C7-O8 -33°; C6-C7-O9-H23 -1°; C5-C6-C10-C11 -96°, 2.44
4: C1-C2-C5-C6 41°; C5-C6-C7-O8 71°; C6-C7-O9-H23 7°; C5-C6-C10-C11 -104°, 4.15